**Geometry and vibrations of CC(=O)N/N=C/C=C\Br, C5H7BrN2O, computed (gas phase, Å, at the energy minimum)**

16
CC(=O)N/N=C/C=C\Br
N -0.3127 0.6496 -1.1792
H 1.4928 -0.1035 4.1477
C 1.2627 0.4650 3.2624
C 0.4470 0.6121 0.9289
H -0.1616 1.6506 -1.2181
C -0.8293 0.0586 -2.3119
C -1.0616 -1.4225 -2.2437
N -0.0208 -0.0570 -0.0653
C 0.7785 -0.0891 2.1468
H -0.1302 -1.9441 -2.0347
H 0.5985 1.6899 0.8777
H -1.4686 -1.7399 -3.1971
O -1.0669 0.7467 -3.2822
H -1.7517 -1.6606 -1.4373
Br 1.6083 2.3033 3.4601
H 0.6155 -1.1592 2.1459

Vibrational wavenumbers, cm⁻¹: 43, 69, 78, 126, 138, 188, 271, 314, 391, 472, 506, 544, 564, 599, 649, 718, 732, 864, 937, 954, 1030, 1064, 1123, 1181, 1229, 1317, 1336, 1367, 1414, 1472, 1484, 1507, 1613, 1661, 1774, 3067, 3096, 3141, 3181, 3184, 3239, 3522
Zero-point energy: 312.0 kJ/mol
Entropy at 298.15 K (vibrations below 60 cm^-1 counted as 60): 427.0 J/(mol K)
Rotational constants (GHz): 3.989, 0.315, 0.292